Conformers, calculated (gas phase, atoms numbered as in the SMILES, hydrogens last, ±0.1 kcal/mol)

C[C@H]1C[C@@H]2CC[C@]2(OC(F)(F)F)SC[C@H]1CO:

conformer: shape, relative energy (kcal/mol)
- 1: C6-C7-O8-C9 -71°; C7-O8-C9-F10 154°; C14-C15-C16-O17 -66°; C15-C16-O17-H34 174°, 0.00
- 2: C6-C7-O8-C9 -74°; C7-O8-C9-F10 -87°; C14-C15-C16-O17 -55°; C15-C16-O17-H34 -179°, 1.85
- 3: C6-C7-O8-C9 -74°; C7-O8-C9-F10 35°; C14-C15-C16-O17 -56°; C15-C16-O17-H34 76°, 2.44
- 4: C6-C7-O8-C9 -74°; C7-O8-C9-F10 155°; C14-C15-C16-O17 -152°; C15-C16-O17-H34 178°, 2.86
- 5: C6-C7-O8-C9 84°; C7-O8-C9-F10 66°; C14-C15-C16-O17 67°; C15-C16-O17-H34 -175°, 3.13

C[C@H]1C[C@@H]2CC[C@@]2(OC(F)(F)F)SC[C@H]1CO:

- 1: C6-C7-O8-C9 55°; C7-O8-C9-F10 -90°; C14-C15-C16-O17 -59°; C15-C16-O17-H34 -60°, 0.00
- 2: C6-C7-O8-C9 55°; C7-O8-C9-F10 31°; C14-C15-C16-O17 179°; C15-C16-O17-H34 175°, 0.74
- 3: C6-C7-O8-C9 55°; C7-O8-C9-F10 -90°; C14-C15-C16-O17 -178°; C15-C16-O17-H34 -77°, 1.31
- 4: C6-C7-O8-C9 81°; C7-O8-C9-F10 -155°; C14-C15-C16-O17 -63°; C15-C16-O17-H34 -67°, 1.32
- 5: C6-C7-O8-C9 85°; C7-O8-C9-F10 -38°; C14-C15-C16-O17 -170°; C15-C16-O17-H34 179°, 1.67